Calculated bond dissociation enthalpies (gas phase, 298.15 K, from a machine-learned potential, ±1.9 kJ/mol):

CC(C)(C=O)CC(F)(F)F:

bond: radicals formed | bond dissociation enthalpy (kJ/mol)
C-C: [CH3] + C[C](C=O)CC(F)(F)F | 320.0
C-C: C[C](C)C=O + [CH2]C(F)(F)F | 321.6
C-C: C[C](C)CC(F)(F)F + [CH]=O | 328.8
C-H: CC(C)([C]=O)CC(F)(F)F + [H] | 375.0
C-C: [CH2]C(C)(C)C=O + F[C](F)F | 413.6
C-H: [CH2]C(C)(C=O)CC(F)(F)F + [H] | 424.9
C-H: CC(C)([CH]C(F)(F)F)C=O + [H] | 425.5
C-F: CC(C)(C=O)C[C](F)F + [F] | 529.0

CC(C)(C=O)CC=O:

C-C: C[C](C)C=O + [CH2]C=O | 287.0
C-C: [CH3] + C[C](C=O)CC=O | 321.3
C-C: C[C](C)CC=O + [CH]=O | 335.9
C-C: [CH2]C(C)(C)C=O + [CH]=O | 347.0
C-H: CC(C)(C=O)C[C]=O + [H] | 373.3
C-H: CC(C)([C]=O)CC=O + [H] | 374.6
C-H: CC(C)([CH]C=O)C=O + [H] | 383.2
C-H: [CH2]C(C)(C=O)CC=O + [H] | 425.9

CC(C)(C=O)CCN:

C-C: C[C](C)C=O + [CH2]CN | 317.2
C-C: [CH3] + C[C](C=O)CCN | 318.6
C-C: C[C](C)CCN + [CH]=O | 340.4
C-C: [CH2]C(C)(C)C=O + [CH2]N | 342.3
C-N: [CH2]CC(C)(C)C=O + [NH2] | 357.4
C-H: CC(C)([C]=O)CCN + [H] | 371.5
C-H: CC(C)(C=O)C[CH]N + [H] | 384.1
C-H: CC(C)([CH]CN)C=O + [H] | 415.5
N-H: CC(C)(C=O)CC[NH] + [H] | 417.3
C-H: [CH2]C(C)(C=O)CCN + [H] | 424.9

CC(C)(C=O)CCO:

C-C: [CH3] + C[C](C=O)CCO | 318.0
C-C: C[C](C)C=O + [CH2]CO | 320.1
C-C: C[C](C)CCO + [CH]=O | 343.6
C-C: [CH2]C(C)(C)C=O + [CH2]O | 363.3
C-H: CC(C)([C]=O)CCO + [H] | 375.4
C-H: CC(C)(C=O)C[CH]O + [H] | 387.1
C-O: [CH2]CC(C)(C)C=O + [OH] | 396.4
C-H: CC(C)([CH]CO)C=O + [H] | 415.8
C-H: [CH2]C(C)(C=O)CCO + [H] | 424.2
O-H: CC(C)(C=O)CC[O] + [H] | 443.5